## Bond lengths and angles of O/N=C(\CB(O)O)c1ccc(Cl)cc1 (calculated, isolated molecules, atoms numbered as in the SMILES, hydrogens last)

| bond | length (Å) |
| --- | --- |
| O1-N2 | 1.419 |
| N2=C3 | 1.284 |
| C3-C4 | 1.499 |
| C4-B5 | 1.587 |
| B5-O6 | 1.361 |
| B5-O7 | 1.358 |
| C3-C8 | 1.479 |
| C8:C9 | 1.395 |
| C9:C10 | 1.390 |
| C10:C11 | 1.387 |
| C11-Cl12 | 1.730 |
| C11:C13 | 1.390 |
| C13:C14 | 1.386 |
| C14:C8 | 1.398 |
| O1-H15 | 0.960 |
| C4-H16 | 1.092 |
| C4-H17 | 1.087 |
| O6-H18 | 0.960 |
| O7-H19 | 0.964 |
| C9-H20 | 1.082 |
| C10-H21 | 1.080 |
| C13-H22 | 1.080 |
| C14-H23 | 1.080 |

| angle | value (degrees) |
| --- | --- |
| O1-N2-C3 | 111.0 |
| N2-C3-C4 | 124.2 |
| N2-C3-C8 | 115.5 |
| C4-C3-C8 | 120.2 |
| C3-C4-B5 | 111.8 |
| C4-B5-O6 | 118.5 |
| C4-B5-O7 | 122.0 |
| O6-B5-O7 | 119.6 |
| C3-C8-C9 | 120.1 |
| C3-C8-C14 | 120.9 |
| C9-C8-C14 | 119.0 |
| C8-C9-C10 | 120.7 |
| C9-C10-C11 | 119.2 |
| C10-C11-Cl12 | 119.5 |